**Bond lengths and angles (computed, gas phase, atoms numbered as in the SMILES, hydrogens last)**

CS(=O)(=O)[C@@H]1CCC[C@@H]([C@H](F)C(=O)[C@@H]2CCOC2)N1:

| bond | length (Å) |
| --- | --- |
| C1-S2 | 1.771 |
| S2=O3 | 1.437 |
| S2=O4 | 1.440 |
| S2-C5 | 1.822 |
| C5-C6 | 1.526 |
| C6-C7 | 1.526 |
| C7-C8 | 1.525 |
| C8-C9 | 1.521 |
| C9-C10 | 1.527 |
| C10-F11 | 1.388 |
| C10-C12 | 1.526 |
| C12=O13 | 1.214 |
| C12-C14 | 1.509 |
| C14-C15 | 1.535 |
| C15-C16 | 1.531 |
| C16-O17 | 1.420 |
| O17-C18 | 1.410 |
| C9-N19 | 1.463 |
| N19-C5 | 1.436 |
| C18-C14 | 1.550 |

| angle | value (degrees) |
| --- | --- |
| C1-S2-O3 | 108.0 |
| C1-S2-O4 | 107.3 |
| C1-S2-C5 | 103.2 |
| O3-S2-O4 | 119.6 |
| O3-S2-C5 | 107.6 |
| O4-S2-C5 | 110.0 |
| S2-C5-C6 | 109.6 |
| S2-C5-N19 | 114.4 |
| C6-C5-N19 | 111.7 |
| C5-C6-C7 | 112.4 |
| C6-C7-C8 | 111.0 |
| C7-C8-C9 | 109.6 |
| C8-C9-C10 | 111.8 |
| C8-C9-N19 | 108.8 |

CS(=O)(=O)[C@@H]1CCC[C@H]([C@@H](F)C(=O)[C@@H]2CCOC2)N1:

| bond | length (Å) |
| --- | --- |
| C1-S2 | 1.765 |
| S2=O3 | 1.434 |
| S2=O4 | 1.438 |
| S2-C5 | 1.791 |
| C5-C6 | 1.519 |
| C6-C7 | 1.525 |
| C7-C8 | 1.524 |
| C8-C9 | 1.523 |
| C9-C10 | 1.520 |
| C10-F11 | 1.385 |
| C10-C12 | 1.526 |
| C12=O13 | 1.210 |
| C12-C14 | 1.512 |
| C14-C15 | 1.528 |
| C15-C16 | 1.540 |
| C16-O17 | 1.432 |
| O17-C18 | 1.412 |
| C9-N19 | 1.463 |
| N19-C5 | 1.450 |
| C18-C14 | 1.532 |

| angle | value (degrees) |
| --- | --- |
| C1-S2-O3 | 109.0 |
| C1-S2-O4 | 107.7 |
| C1-S2-C5 | 105.0 |
| O3-S2-O4 | 120.2 |
| O3-S2-C5 | 107.8 |
| O4-S2-C5 | 106.2 |
| S2-C5-C6 | 113.2 |
| S2-C5-N19 | 107.9 |
| C6-C5-N19 | 111.2 |
| C5-C6-C7 | 109.0 |
| C6-C7-C8 | 110.3 |
| C7-C8-C9 | 110.2 |
| C8-C9-C10 | 112.7 |
| C8-C9-N19 | 109.9 |

CS(=O)(=O)c1cc[nH]c1:

| bond | length (Å) |
| --- | --- |
| C1-S2 | 1.767 |
| S2=O3 | 1.433 |
| S2=O4 | 1.434 |
| S2-C5 | 1.733 |
| C5:C6 | 1.423 |
| C6:C7 | 1.369 |
| C7:N8 | 1.374 |
| N8:C9 | 1.359 |
| C9:C5 | 1.375 |

| angle | value (degrees) |
| --- | --- |
| C1-S2-O3 | 107.2 |
| C1-S2-O4 | 107.5 |
| C1-S2-C5 | 104.1 |
| O3-S2-O4 | 120.7 |
| O3-S2-C5 | 108.5 |
| O4-S2-C5 | 107.6 |
| S2-C5-C6 | 127.7 |
| S2-C5-C9 | 124.0 |
| C6-C5-C9 | 108.3 |
| C5-C6-C7 | 106.4 |
| C6-C7-N8 | 108.1 |
| C7-N8-C9 | 110.2 |
| N8-C9-C5 | 107.0 |

CC(C)OC(=O)CCN:

| bond | length (Å) |
| --- | --- |
| C1-C2 | 1.513 |
| C2-C3 | 1.510 |
| C2-O4 | 1.449 |
| O4-C5 | 1.340 |
| C5=O6 | 1.208 |
| C5-C7 | 1.506 |
| C7-C8 | 1.516 |
| C8-N9 | 1.460 |

| angle | value (degrees) |
| --- | --- |
| C1-C2-C3 | 113.0 |
| C1-C2-O4 | 109.5 |
| C3-C2-O4 | 105.8 |
| C2-O4-C5 | 116.5 |
| O4-C5-O6 | 123.9 |
| O4-C5-C7 | 111.1 |
| O6-C5-C7 | 125.0 |
| C5-C7-C8 | 112.4 |
| C7-C8-N9 | 110.1 |